Effects of one substituent, calculated (gas phase, 298.15 K, machine-learned potential, ±0.5 kcal/mol):

Bond dissociation enthalpy:

{"substituent": "acetoxy", "molecule": "CC(=O)OC(O)C(=O)OCF", "product": "CC(=O)OC(O)[C]=O + [O]CF", "bond_dissociation_enthalpy_kcal_per_mol": 94.1}
{"substituent": "carbamoyl", "molecule": "NC(=O)C(O)C(=O)OCF", "product": "NC(=O)C(O)[C]=O + [O]CF", "bond_dissociation_enthalpy_kcal_per_mol": 94.3}
{"substituent": "carboxy", "molecule": "O=C(O)C(O)C(=O)OCF", "product": "O=[C]C(O)C(=O)O + [O]CF", "bond_dissociation_enthalpy_kcal_per_mol": 94.3}
{"substituent": "tert-butyl", "molecule": "CC(C)(C)C(O)C(=O)OCF", "product": "CC(C)(C)C(O)[C]=O + [O]CF", "bond_dissociation_enthalpy_kcal_per_mol": 94.3}
{"substituent": "aminomethyl", "molecule": "NCC(O)C(=O)OCF", "product": "NCC(O)[C]=O + [O]CF", "bond_dissociation_enthalpy_kcal_per_mol": 94.9}
{"substituent": "mercapto", "molecule": "O=C(OCF)C(O)S", "product": "O=[C]C(O)S + [O]CF", "bond_dissociation_enthalpy_kcal_per_mol": 94.9}
{"substituent": "dimethylamino", "molecule": "CN(C)C(O)C(=O)OCF", "product": "CN(C)C(O)[C]=O + [O]CF", "bond_dissociation_enthalpy_kcal_per_mol": 95.0}
{"substituent": "ethynyl", "molecule": "C#CC(O)C(=O)OCF", "product": "C#CC(O)[C]=O + [O]CF", "bond_dissociation_enthalpy_kcal_per_mol": 95.0}
{"substituent": "acetamido", "molecule": "CC(=O)NC(O)C(=O)OCF", "product": "CC(=O)NC(O)[C]=O + [O]CF", "bond_dissociation_enthalpy_kcal_per_mol": 95.4}
{"substituent": "nitro", "molecule": "O=C(OCF)C(O)[N+](=O)[O-]", "product": "O=[C]C(O)[N+](=O)[O-] + [O]CF", "bond_dissociation_enthalpy_kcal_per_mol": 95.4}
{"substituent": "amino", "molecule": "NC(O)C(=O)OCF", "product": "NC(O)[C]=O + [O]CF", "bond_dissociation_enthalpy_kcal_per_mol": 95.4}
{"substituent": "fluoro", "molecule": "O=C(OCF)C(O)F", "product": "O=[C]C(O)F + [O]CF", "bond_dissociation_enthalpy_kcal_per_mol": 95.5}
{"substituent": "H", "molecule": "O=C(CO)OCF", "product": "O=[C]CO + [O]CF", "bond_dissociation_enthalpy_kcal_per_mol": 95.6}
{"substituent": "trifluoromethyl", "molecule": "O=C(OCF)C(O)C(F)(F)F", "product": "O=[C]C(O)C(F)(F)F + [O]CF", "bond_dissociation_enthalpy_kcal_per_mol": 95.8}
{"substituent": "bromo", "molecule": "O=C(OCF)C(O)Br", "product": "O=[C]C(O)Br + [O]CF", "bond_dissociation_enthalpy_kcal_per_mol": 95.8}
{"substituent": "isopropyl", "molecule": "CC(C)C(O)C(=O)OCF", "product": "CC(C)C(O)[C]=O + [O]CF", "bond_dissociation_enthalpy_kcal_per_mol": 95.9}
{"substituent": "phenyl", "molecule": "O=C(OCF)C(O)c1ccccc1", "product": "O=[C]C(O)c1ccccc1 + [O]CF", "bond_dissociation_enthalpy_kcal_per_mol": 95.9}
{"substituent": "methoxy", "molecule": "COC(O)C(=O)OCF", "product": "COC(O)[C]=O + [O]CF", "bond_dissociation_enthalpy_kcal_per_mol": 96.0}
{"substituent": "chloro", "molecule": "O=C(OCF)C(O)Cl", "product": "O=[C]C(O)Cl + [O]CF", "bond_dissociation_enthalpy_kcal_per_mol": 96.0}
{"substituent": "hydroxymethyl", "molecule": "O=C(OCF)C(O)CO", "product": "O=[C]C(O)CO + [O]CF", "bond_dissociation_enthalpy_kcal_per_mol": 96.5}

Hydration of the carbonyl group with O:

{"substituent": "methylsulfinyl", "molecule": "CS(=O)C(=O)C=O", "product": "CS(=O)C(=O)C(O)O", "reaction_enthalpy_kcal_per_mol": -15.1}
{"substituent": "nitro", "molecule": "O=CC(=O)[N+](=O)[O-]", "product": "O=C(C(O)O)[N+](=O)[O-]", "reaction_enthalpy_kcal_per_mol": -14.7}
{"substituent": "methylsulfonyl", "molecule": "CS(=O)(=O)C(=O)C=O", "product": "CS(=O)(=O)C(=O)C(O)O", "reaction_enthalpy_kcal_per_mol": -13.3}
{"substituent": "dimethylamino", "molecule": "CN(C)C(=O)C=O", "product": "CN(C)C(=O)C(O)O", "reaction_enthalpy_kcal_per_mol": -12.0}
{"substituent": "methylthio", "molecule": "CSC(=O)C=O", "product": "CSC(=O)C(O)O", "reaction_enthalpy_kcal_per_mol": -12.0}
{"substituent": "trifluoromethoxy", "molecule": "O=CC(=O)OC(F)(F)F", "product": "O=C(OC(F)(F)F)C(O)O", "reaction_enthalpy_kcal_per_mol": -11.9}
{"substituent": "phenoxy", "molecule": "O=CC(=O)Oc1ccccc1", "product": "O=C(Oc1ccccc1)C(O)O", "reaction_enthalpy_kcal_per_mol": -11.6}
{"substituent": "fluoro", "molecule": "O=CC(=O)F", "product": "O=C(F)C(O)O", "reaction_enthalpy_kcal_per_mol": -11.6}
{"substituent": "methoxy", "molecule": "COC(=O)C=O", "product": "COC(=O)C(O)O", "reaction_enthalpy_kcal_per_mol": -11.4}
{"substituent": "acetoxy", "molecule": "CC(=O)OC(=O)C=O", "product": "CC(=O)OC(=O)C(O)O", "reaction_enthalpy_kcal_per_mol": -11.3}
{"substituent": "chloro", "molecule": "O=CC(=O)Cl", "product": "O=C(Cl)C(O)O", "reaction_enthalpy_kcal_per_mol": -10.8}
{"substituent": "bromo", "molecule": "O=CC(=O)Br", "product": "O=C(Br)C(O)O", "reaction_enthalpy_kcal_per_mol": -10.5}
{"substituent": "H", "molecule": "glyoxal, O=CC=O", "product": "O=CC(O)O", "reaction_enthalpy_kcal_per_mol": -10.3}
{"substituent": "hydroxy", "molecule": "O=CC(=O)O", "product": "O=C(O)C(O)O", "reaction_enthalpy_kcal_per_mol": -9.4}
{"substituent": "amino", "molecule": "NC(=O)C=O", "product": "NC(=O)C(O)O", "reaction_enthalpy_kcal_per_mol": -9.1}
{"substituent": "acetamido", "molecule": "CC(=O)NC(=O)C=O", "product": "CC(=O)NC(=O)C(O)O", "reaction_enthalpy_kcal_per_mol": -9.1}
{"substituent": "mercapto", "molecule": "O=CC(=O)S", "product": "O=C(S)C(O)O", "reaction_enthalpy_kcal_per_mol": -8.6}